Conformers, calculated (isolated molecules, atoms numbered as in the SMILES, hydrogens last, from a machine-learned potential, ±0.004 eV):

CS[C@@H](F)N(C)c1nscc1[C@@H](O)[C@@H]1CCC[C@@H](CO)N1:

conformer: shape | energy above the lowest (eV)
1: C1-S2-C3-F4 -65°; S2-C3-N5-C6 60°; C3-N5-C7-N8 -50°; C10-C11-C12-O13 135°; C11-C12-O13-H31 46°; C12 on C14 equatorial; C19 on C18 axial | 0.000
2: C1-S2-C3-F4 173°; S2-C3-N5-C6 -43°; C3-N5-C7-N8 -119°; C10-C11-C12-O13 129°; C11-C12-O13-H31 109°; C12 on C14 equatorial; C19 on C18 axial; hydrogen bond O13-H···N21 2.00 Å | 0.003
3: C1-S2-C3-F4 47°; S2-C3-N5-C6 -73°; C3-N5-C7-N8 89°; C10-C11-C12-O13 123°; C11-C12-O13-H31 57°; C12 on C14 equatorial; C19 on C18 axial | 0.059
4: C1-S2-C3-F4 152°; S2-C3-N5-C6 -177°; C3-N5-C7-N8 -51°; C10-C11-C12-O13 142°; C11-C12-O13-H31 44°; C12 on C14 equatorial; C19 on C18 axial | 0.183
5: C1-S2-C3-F4 -48°; S2-C3-N5-C6 -175°; C3-N5-C7-N8 53°; C10-C11-C12-O13 157°; C11-C12-O13-H31 36° | 0.223

CS[C@@H](F)N(C)c1nscc1[C@@H](O)[C@@H]1CCC[C@H](CO)N1:

1: C1-S2-C3-F4 -51°; S2-C3-N5-C6 -174°; C3-N5-C7-N8 54°; C10-C11-C12-O13 -5°; C11-C12-O13-H31 160°; C12 on C14 equatorial; C19 on C18 equatorial; hydrogen bond O13-H···N21 2.15 Å | 0.000
2: C1-S2-C3-F4 -178°; S2-C3-N5-C6 -52°; C3-N5-C7-N8 -36°; C10-C11-C12-O13 -9°; C11-C12-O13-H31 65°; C12 on C14 equatorial; C19 on C18 equatorial; hydrogen bond O20-H···N21 2.24 Å | 0.032
3: C1-S2-C3-F4 -179°; S2-C3-N5-C6 -61°; C3-N5-C7-N8 110°; C10-C11-C12-O13 -51°; C11-C12-O13-H31 -171°; C12 on C14 equatorial; C19 on C18 equatorial; hydrogen bond O20-H···N21 2.24 Å | 0.060
4: C1-S2-C3-F4 -65°; S2-C3-N5-C6 59°; C3-N5-C7-N8 -51°; C10-C11-C12-O13 135°; C11-C12-O13-H31 46°; C12 on C14 equatorial; C19 on C18 equatorial | 0.118
5: C1-S2-C3-F4 56°; S2-C3-N5-C6 -65°; C3-N5-C7-N8 125°; C10-C11-C12-O13 168°; C11-C12-O13-H31 167°; C12 on C14 equatorial; C19 on C18 equatorial; hydrogen bond O13-H···N21 2.27 Å | 0.122

CS[C@@H](F)N(C)c1nscc1[C@@H](O)[C@H]1CCC[C@H](CO)N1:

1: C1-S2-C3-F4 176°; S2-C3-N5-C6 -45°; C3-N5-C7-N8 -137°; C10-C11-C12-O13 109°; C11-C12-O13-H31 170°; hydrogen bond O13-H···N21 2.08 Å | 0.000
2: C1-S2-C3-F4 -176°; S2-C3-N5-C6 -61°; C3-N5-C7-N8 88°; C10-C11-C12-O13 138°; C11-C12-O13-H31 42°; C12 on C14 equatorial; C19 on C18 axial | 0.037
3: C1-S2-C3-F4 55°; S2-C3-N5-C6 -72°; C3-N5-C7-N8 27°; C10-C11-C12-O13 108°; C11-C12-O13-H31 -147°; C12 on C14 equatorial; C19 on C18 axial | 0.041
4: C1-S2-C3-F4 112°; S2-C3-N5-C6 -174°; C3-N5-C7-N8 35°; C10-C11-C12-O13 121°; C11-C12-O13-H31 112°; C12 on C14 equatorial; C19 on C18 axial; hydrogen bond O13-H···N21 1.94 Å | 0.102
5: C1-S2-C3-F4 108°; S2-C3-N5-C6 -171°; C3-N5-C7-N8 35°; C10-C11-C12-O13 121°; C11-C12-O13-H31 156°; hydrogen bond O13-H···N21 2.10 Å | 0.116